Computed positions (Å), a relaxed molecule. Atoms in the order of the SMILES, hydrogens last

21
C6H12N2S
C 1.809 -1.516 0.542
C 0.545 -1.560 0.960
C -0.542 -0.609 0.536
C -1.140 0.103 1.743
N -2.345 0.815 1.344
N -0.114 0.388 -0.431
C 0.012 0.036 -1.751
C 0.830 0.619 -2.645
S 2.001 1.847 -2.164
H 2.534 -2.231 0.900
H 2.149 -0.774 -0.169
H 0.242 -2.326 1.665
H -1.352 -1.176 0.068
H -1.405 -0.641 2.495
H -0.360 0.742 2.179
H -2.714 1.356 2.114
H -2.114 1.466 0.604
H 0.631 0.994 -0.110
H -0.656 -0.753 -2.075
H 0.809 0.317 -3.679
H 1.179 2.906 -2.126

Bonds of each atom but hydrogen, with their lengths:
C1: C2 1.332, H10 1.079, H11 1.082
C2: C1 1.332, C3 1.505, H12 1.084
C3: C2 1.505, C4 1.524, N6 1.453, H13 1.094
C4: C3 1.524, N5 1.455, H14 1.091, H15 1.099
N5: C4 1.455, H16 1.011, H17 1.012
N6: C3 1.453, C7 1.372, H18 1.013
C7: N6 1.372, C8 1.345, H19 1.083
C8: C7 1.345, S9 1.764, H20 1.077
S9: C8 1.764, H21 1.341

Double bonds: C1=C2, C7=C8

C3 [C@@H]: H13, C4, N6 clockwise seen from C2
C7=C8 Z: N6 and S9 on the same side

SMILES: C=C[C@@H](CN)N/C=C\S